Bonds broken and formed (computed, gas phase, 298.15 K, bond dissociation enthalpies in kJ/mol, ±3 kJ/mol)

CC(=O)c1cc(O)ccc1C(N)=O + chlorine, ClCl → hydrogen chloride, Cl + CC(=O)c1cc(O)cc(Cl)c1C(N)=O; broken H-C in CC(=O)c1cc(O)ccc1C(N)=O 465, Cl-Cl in chlorine, ClCl 242; formed H-Cl in hydrogen chloride, Cl 431, C-Cl in CC(=O)c1cc(O)cc(Cl)c1C(N)=O 387; ΔH 707 - 818 = -111 kJ/mol